Calculated geometry and vibrations (gas phase, Å, at the energy minimum):

O=C(OCC(F)(F)F)[C@@H]1CCC[C@@H]2CCC[C@@H]21, C12H17F3O2:

Frequencies (harmonic, cm-1): 14, 40, 52, 54, 88, 96, 134, 171, 203, 244, 258, 290, 314, 320, 358, 388, 412, 485, 496, 536, 548, 576, 604, 660, 675, 712, 762, 798, 812, 839, 856, 867, 899, 909, 913, 931, 954, 986, 1008, 1024, 1046, 1060, 1072, 1076, 1095, 1114, 1157, 1160, 1179, 1207, 1213, 1220, 1225, 1233, 1262, 1285, 1293, 1303, 1315, 1325, 1329, 1339, 1342, 1349, 1351, 1363, 1382, 1390, 1407, 1417, 1441, 1488, 1491, 1493, 1495, 1500, 1509, 1525, 1812, 3016, 3022, 3031, 3033, 3043, 3050, 3051, 3060, 3070, 3074, 3081, 3089, 3097, 3100, 3104, 3121, 3167
Zero-point energy: 178.4 kcal/mol
Entropy at 298.15 K (vibrations below 60 cm^-1 counted as 60): 528.4 J/(mol K)
Rotational constants (GHz): 0.873, 0.274, 0.235

34
C12H17F3O2
H 0.3784 0.3653 1.7547
F -4.1428 -1.3290 -0.4910
C -3.5300 -2.1716 0.3425
H -0.6586 3.1953 -0.7438
H 3.9212 0.0695 -0.3119
H 0.9362 1.8074 -1.8867
F -4.4403 -3.0470 0.7798
C -2.3989 -2.9111 -0.3320
C 2.8996 0.1752 -0.6784
O -0.0507 -2.5817 0.8744
C -0.2830 -1.8945 -0.0814
H 2.0270 -0.9203 0.9596
H 0.4735 2.6624 2.0028
H -1.9588 -3.6013 0.3825
H 2.4354 -1.9253 -0.4096
C -0.3386 0.8538 1.0949
C 2.3293 1.5306 -0.2802
C -0.2470 2.3919 1.2322
C -0.0091 0.5572 -0.3787
H 0.6109 -0.9668 -1.7395
O -1.4405 -1.9827 -0.8014
H -1.1992 2.8303 1.5244
C 0.6066 -0.8256 -0.6547
C 0.2091 2.9115 -0.1463
H 2.9565 2.3408 -0.6568
H 2.3368 1.6106 0.8112
H 0.8580 3.7843 -0.0735
F -3.1048 -1.4612 1.3879
H -0.9333 0.6333 -0.9567
H -2.8021 -3.4426 -1.1893
C 0.9044 1.7167 -0.7975
C 2.0321 -0.9513 -0.1310
H 2.9447 0.1046 -1.7698
H -1.3217 0.4714 1.3636

O=C(OCC(F)(F)F)c1cc([N+](=O)[O-])c(NC/C=N/O)cc1O, C11H10F3N3O6:

Frequencies (harmonic, cm-1): 14, 24, 41, 44, 48, 63, 75, 92, 112, 126, 144, 174, 178, 194, 228, 240, 252, 294, 328, 342, 350, 363, 369, 409, 414, 434, 464, 465, 505, 541, 574, 612, 630, 648, 659, 680, 684, 704, 742, 764, 784, 802, 810, 835, 845, 881, 894, 928, 969, 969, 983, 1037, 1043, 1049, 1099, 1162, 1183, 1206, 1212, 1246, 1256, 1263, 1282, 1288, 1298, 1322, 1329, 1345, 1395, 1406, 1440, 1452, 1461, 1473, 1497, 1501, 1512, 1578, 1590, 1610, 1687, 1718, 1731, 2999, 3024, 3092, 3141, 3154, 3228, 3241, 3499, 3558, 3838
Zero-point energy: 143.2 kcal/mol
Entropy at 298.15 K (vibrations below 60 cm^-1 counted as 60): 641.1 J/(mol K)
Rotational constants (GHz): 0.561, 0.100, 0.086

33
C11H10F3N3O6
C 0.5380 0.5204 0.7516
N -2.3532 0.2164 -1.5153
F 5.5721 0.5536 4.2161
H -0.8296 -1.9069 -1.9053
C -4.2084 -0.1254 -3.0211
N -1.2957 2.0603 0.5209
C -1.1988 -0.0402 -0.8760
H 4.9098 -0.5622 1.9799
H 3.9735 -1.2499 3.3246
H -6.0921 2.1409 -2.7467
H 0.9117 1.2076 1.4938
F 4.6608 1.9046 2.8011
C -2.9133 -0.6614 -2.5053
C 1.2433 -0.6375 0.4535
C 4.4510 0.8153 3.5378
H -2.2277 -0.7909 -3.3501
C -0.6493 0.8265 0.1177
H -2.8466 1.0656 -1.2837
O -5.8703 1.3077 -3.1689
O 2.8948 -0.0569 2.0137
H -3.0892 -1.6598 -2.0901
F 3.4933 1.0962 4.4186
C -0.4721 -1.2073 -1.1667
C 2.4935 -0.9735 1.1198
C 4.1030 -0.3795 2.6853
N -4.6572 0.9740 -2.5710
O -0.7734 2.7305 1.3977
O -2.3472 2.3838 -0.0375
O 3.1404 -1.9868 0.9081
O 1.3294 -2.6471 -0.8701
H 2.1406 -2.7159 -0.3293
H -4.7465 -0.6898 -3.7770
C 0.7152 -1.5125 -0.5265

O=C(OCC(F)(F)F)c1cc([N+](=O)[O-])c(NC/C=N\O)cc1O, C11H10F3N3O6:

Frequencies (harmonic, cm-1): 19, 26, 37, 42, 47, 54, 59, 77, 112, 120, 137, 170, 225, 246, 248, 259, 291, 320, 337, 348, 367, 369, 400, 411, 451, 462, 471, 511, 536, 555, 567, 598, 609, 648, 675, 680, 701, 710, 719, 752, 764, 782, 808, 822, 853, 859, 874, 887, 920, 967, 979, 1004, 1030, 1079, 1116, 1130, 1156, 1212, 1226, 1243, 1255, 1272, 1294, 1317, 1323, 1335, 1338, 1349, 1362, 1396, 1409, 1438, 1446, 1472, 1486, 1488, 1509, 1578, 1586, 1617, 1686, 1712, 1740, 3077, 3108, 3132, 3177, 3181, 3215, 3245, 3508, 3593, 3844
Zero-point energy: 143.8 kcal/mol
Entropy at 298.15 K (vibrations below 60 cm^-1 counted as 60): 636.6 J/(mol K)
Rotational constants (GHz): 0.421, 0.124, 0.103

33
C11H10F3N3O6
H 1.6091 2.0080 -0.4080
O 2.3744 4.2327 -1.1778
O -2.0301 1.8462 2.9041
N -0.1025 2.8393 1.4372
N 1.0257 4.4673 -1.4816
H -0.7748 4.4826 -0.6521
O -2.5325 -0.2481 2.7887
H 0.5373 4.7794 1.5990
C -0.7023 -0.7673 0.9413
C -0.4022 -4.6344 -0.5025
C 1.0866 -0.0343 -0.4946
C 0.2493 -1.0746 -0.0196
C 0.2787 4.3218 -0.4593
C -0.8394 0.5154 1.4364
N -1.8658 0.7120 2.4386
C -1.5167 -4.8493 -1.5017
O 1.2353 -2.7463 -1.3772
O 2.0247 -0.2464 -1.4196
H -0.5590 -5.3019 0.3390
H 1.7558 3.6878 0.9579
H 0.5490 -4.8318 -0.9882
H 1.9953 -1.1940 -1.6554
F -1.4638 -6.1019 -1.9621
C 0.4052 -2.4246 -0.5461
F -2.7163 -4.6641 -0.9518
H 2.7940 4.3248 -2.0360
H -0.8229 3.0014 2.1208
H -1.3568 -1.5349 1.3207
F -1.4154 -4.0197 -2.5387
C 0.6969 3.9327 0.9327
O -0.4632 -3.3063 -0.0096
C 0.9506 1.2528 -0.0055
C -0.0042 1.5760 0.9710

O=C(OCC(F)(F)F)c1ccc(CNC2CCC2)cn1, C13H15F3N2O2:

Frequencies (harmonic, cm-1): 9, 24, 33, 40, 50, 59, 61, 96, 135, 160, 176, 196, 235, 257, 299, 334, 336, 363, 413, 414, 445, 468, 504, 541, 554, 578, 610, 639, 648, 668, 717, 744, 792, 793, 802, 842, 861, 888, 908, 923, 934, 950, 954, 980, 982, 1009, 1020, 1041, 1063, 1068, 1075, 1135, 1149, 1172, 1191, 1197, 1205, 1206, 1235, 1240, 1251, 1263, 1269, 1274, 1297, 1303, 1308, 1322, 1324, 1351, 1360, 1394, 1434, 1460, 1480, 1490, 1496, 1499, 1503, 1518, 1523, 1618, 1641, 1778, 2970, 3045, 3049, 3059, 3063, 3076, 3087, 3115, 3124, 3139, 3146, 3158, 3200, 3221, 3522
Zero-point energy: 172.3 kcal/mol
Entropy at 298.15 K (vibrations below 60 cm^-1 counted as 60): 593.5 J/(mol K)
Rotational constants (GHz): 0.812, 0.108, 0.104

35
C13H15F3N2O2
H -0.2607 -4.0688 -2.6897
C -0.5938 -3.4398 -3.5129
C -1.0718 -1.5491 -2.6332
F 3.3330 2.1047 6.4366
H 1.0403 2.4868 5.3430
F 3.8669 0.9805 4.6746
F 3.4607 3.0887 4.5211
H 1.3741 0.7482 5.4565
C 3.0909 1.9630 5.1277
H -0.8477 -1.6997 -1.5750
N 0.9858 1.2765 0.9338
C -1.5698 0.7799 -0.0804
H -2.6155 -3.1947 -2.4875
H -0.5584 -4.0127 -4.4352
H 0.3399 0.6682 -2.8886
C -0.4850 0.9143 -0.9413
C 0.7657 1.1539 -0.3742
C 0.1153 -2.0674 -3.4911
H -1.8864 -0.0898 -3.7647
C 1.6257 1.6673 4.9316
H 0.0994 -1.6023 -4.4786
C -1.3629 0.9004 1.2846
H -2.1661 0.8044 1.9994
C -0.0705 1.1512 1.7375
H -1.0286 1.7742 -2.8094
N -1.6037 -0.2166 -2.8012
H -2.5489 0.5701 -0.4872
O -0.7395 1.1674 4.0261
H -2.4414 -2.4151 -4.0734
C -0.6495 0.8210 -2.4363
C -1.9143 -2.7162 -3.1664
H 1.1215 -2.0129 -3.0810
O 1.4165 1.5368 3.5365
C 0.1411 1.2798 3.2098
H 1.6377 1.2477 -1.0114